**Enthalpies of isomers of C10H8F3NO2, calculated (isolated molecules, 298.15 K, ±0.3 kcal/mol)**

isomer	ΔH relative to the lowest isomer listed (kcal/mol)
O=C(/C=C\OC(F)(F)F)Cc1ccncc1	1.4
O=C(/C=C/OC(F)(F)F)Cc1ccncc1	0.0